**Bond strengths of Nc1ccc(CC(=C=O)[N+](=O)[O-])cc1, calculated (isolated molecules, 298.15 K, machine-learned potential, ±0.6 kcal/mol)**

bond: radicals formed; bond dissociation enthalpy (kcal/mol)
C-N: Nc1ccc(C[C]=C=O)cc1 + O=[N+][O-]; 61.1
C-H: Nc1ccc([CH]C(=C=O)[N+](=O)[O-])cc1 + [H]; 83.2
C-C: [CH2]c1ccc(N)cc1 + O=C=[C][N+](=O)[O-]; 90.2
N-H: [NH]c1ccc(CC(=C=O)[N+](=O)[O-])cc1 + [H]; 92.1
C-C: Nc1cc[c]cc1 + [CH2]C(=C=O)[N+](=O)[O-]; 96.1
C-N: [NH2] + O=C=C(Cc1cc[c]cc1)[N+](=O)[O-]; 105.1
C-H: Nc1c[c]c(CC(=C=O)[N+](=O)[O-])cc1 + [H]; 112.9
C-H: Nc1[c]cc(CC(=C=O)[N+](=O)[O-])cc1 + [H]; 113.5